Electron affinities of radicals, computed (gas phase, 298.15 K, from a machine-learned potential, ±0.02 eV):

| radical | anion | electron affinity (eV) |
| --- | --- | --- |
| CSc1cccc(OCC[O])c1 | CSc1cccc(OCC[O-])c1 | 2.594 |